# Isomers, computed (isolated molecules, 298.15 K, ±0.5 kcal/mol)

## C13H18N4O5S

isomer                                                     relative enthalpy (kcal/mol)
O=C(O)C[C@@H](c1nsnc1O)[C@@]1(C(=O)O)CCC[C@H]2NCN[C@@H]21  0.0
O=C(O)C[C@@H](c1nsnc1O)[C@@]1(C(=O)O)CCC[C@@H]2NCN[C@H]21  1.0
O=C(O)C[C@@H](c1nsnc1O)[C@]1(C(=O)O)CCC[C@@H]2NCN[C@@H]21  1.7
O=C(O)C[C@@H](c1nsnc1O)[C@@]1(C(=O)O)CCC[C@H]2NCN[C@H]21   4.5

## C11H12O3

isomer                       relative enthalpy (kcal/mol)
COC(=O)/C=C/COc1ccccc1       0.0
O=C[C@@H](/C=C\Oc1ccccc1)CO  13.5
O=C[C@@H](/C=C\CO)Oc1ccccc1  16.9
CO[C@@H](C=O)/C=C\Oc1ccccc1  25.8